Reaction enthalpies from bond strengths, calculated (isolated molecules, 298.15 K, bond dissociation enthalpies in kJ/mol, machine-learned potential, ±2 kJ/mol):

O=[N+]([O-])COCCO + chloromethane (CCl) → ethanol (CCO) + O=[N+]([O-])COCCl: ΔH 0 kJ/mol
  broken: C-C in O=[N+]([O-])COCCO 366, C-Cl in chloromethane (CCl) 350
  formed: C-C in ethanol (CCO) 364, C-Cl in O=[N+]([O-])COCCl 352

O=[N+]([O-])COCCl + hydrogen fluoride (F) → O=[N+]([O-])COCF + hydrogen chloride (Cl): ΔH 2 kJ/mol
  broken: C-Cl in O=[N+]([O-])COCCl 352, F-H in hydrogen fluoride (F) 570
  formed: C-F in O=[N+]([O-])COCF 489, Cl-H in hydrogen chloride (Cl) 431